Reaction enthalpies from bond strengths (calculated, gas phase, 298.15 K, bond dissociation enthalpies in kJ/mol, machine-learned potential, ±1.9 kJ/mol)

OCCC(Br)CO + hydrogen chloride (Cl) -> OCCCl + OCCBr; broken C-C in OCCC(Br)CO 387, Cl-H in hydrogen chloride (Cl) 431; formed C-Cl in OCCCl 360, C-H in OCCBr 420; ΔH 818 - 780 = 38 kJ/mol

OCCC(CO)CF + methane (C) -> ethanol (CCO) + CC(CO)CF; broken C-C in OCCC(CO)CF 367, C-H in methane (C) 438; formed C-C in ethanol (CCO) 364, C-H in CC(CO)CF 428; ΔH 805 - 792 = 13 kJ/mol

OCCCC(F)F + chlorine (ClCl) -> OCCCC(F)(F)Cl + hydrogen chloride (Cl); broken C-H in OCCCC(F)F 423, Cl-Cl in chlorine (ClCl) 242; formed C-Cl in OCCCC(F)(F)Cl 361, H-Cl in hydrogen chloride (Cl) 431; ΔH 665 - 792 = -127 kJ/mol

C#CCC(C)Cl + chloromethane (CCl) -> C#CCC(Cl)CC + hydrogen chloride (Cl); broken C-H in C#CCC(C)Cl 427, C-Cl in chloromethane (CCl) 350; formed C-C in C#CCC(Cl)CC 378, H-Cl in hydrogen chloride (Cl) 431; ΔH 777 - 809 = -32 kJ/mol

C#CCC(F)Cl + hydrogen chloride (Cl) -> C#CC(Cl)C(F)Cl + hydrogen ([H][H]); broken C-H in C#CCC(F)Cl 377, Cl-H in hydrogen chloride (Cl) 431; formed C-Cl in C#CC(Cl)C(F)Cl 287, H-H in hydrogen ([H][H]) 435; ΔH 808 - 722 = 86 kJ/mol

C=CCC(C)Cl + methane (C) -> 1-butene (C=CCC) + chloroethane (CCCl); broken C-C in C=CCC(C)Cl 307, C-H in methane (C) 438; formed C-C in 1-butene (C=CCC) 314, C-H in chloroethane (CCCl) 407; ΔH 745 - 721 = 24 kJ/mol